Computed enthalpies of isomers (isolated molecules, 298.15 K)

C13H21BrN2 (±0.011 eV)

isomer,enthalpy above the lowest of these (eV)
C#C[C@H]1C[C@H](CCNC)[C@H]2CCCN[C@@]12Br,0.000
C#C[C@H]1C[C@H](CCNC)[C@H]2CCCN[C@]12Br,0.096
C#C[C@H]1C[C@H](CCNC)[C@@H]2CCCN[C@@]12Br,0.243
C#C[C@H]1C[C@H](CCNC)[C@@H]2CCCN[C@]12Br,0.347

C14H19N3S (±0.03 eV)

isomer,enthalpy above the lowest of these (eV)
C(=N\[C@H]1CC[C@H]2CNC[C@H]2SC1)/c1ccncc1,0.000
c1ccc(/N=N/[C@H]2CSCC[C@H]3CCC[C@@H]32)nc1,0.382
CN(N)[C@H]1C[C@H](N)[C@@H]1C#C[C@H]1Cc2ccsc2C1,2.840

C12H22ClN3O3P2 (±0.013 eV)

isomer,enthalpy above the lowest of these (eV)
CCOCN(CCl)[C@H](P(C)C)[P@@](CC(C)=O)c1ncon1,0.000
CCOCN(CCl)[C@H](P(C)C)[P@](CC(C)=O)c1ncon1,0.089

C12H20N4O2 (±0.012 eV)

isomer,enthalpy above the lowest of these (eV)
c1nnoc1NC[C@H]1CCN[C@H]2CCCCO[C@H]12,0.000
c1nnoc1NC[C@H]1CCN[C@H]2CCCCO[C@@H]12,0.009
c1nnoc1NC[C@H]1CCN[C@@H]2CCCCO[C@@H]12,0.112
c1nnoc1NC[C@H]1CCN[C@@H]2CCCCO[C@H]12,0.160